Reaction thermochemistry, calculated (gas phase, 298.15 K, from a machine-learned potential, ±2 kJ/mol):

| reaction | ΔH (kJ/mol) |
| --- | --- |
| CC(=O)C1=CC(B(O)O)C1 + [H][H] -> CC(=O)C1CC(B(O)O)C1 | -134.3 |
| CC(=O)C1=CC(B(O)O)C1 + ClCl -> CC(=O)C1=CC(B(O)O)C1Cl + Cl | -127.8 |
| CC(=O)C1=CCC1 + [H][H] -> CC(=O)C1CCC1 | -124.1 |
| CC(=O)C1=CCC1 + Cl -> CC(=O)C1(Cl)CCC1 | -67.6 |